Calculated reaction enthalpies from bond strengths (gas phase, 298.15 K, bond dissociation enthalpies in kcal/mol, machine-learned potential, ±0.4 kcal/mol)

OCOCF + O → OCO + OCF; broken C-O in OCOCF 87.2, O-H in O 118.6; formed C-O in OCO 98.7, O-H in OCF 104.2; ΔH 205.8 - 202.9 = 2.9 kcal/mol